## Computed bond lengths and angles (gas phase, atoms numbered as in the SMILES, hydrogens last)

### O=C[C@@H]1SCCCC[C@H]1OC(F)(F)F

bond: length (Å)
- O1=C2: 1.208
- C2-C3: 1.508
- C3-S4: 1.814
- S4-C5: 1.812
- C5-C6: 1.519
- C6-C7: 1.525
- C7-C8: 1.533
- C8-C9: 1.514
- C9-O10: 1.453
- O10-C11: 1.334
- C11-F12: 1.320
- C11-F13: 1.338
- C11-F14: 1.345
- C9-C3: 1.535

angle: value (degrees)
- O1-C2-C3: 124.0
- C2-C3-S4: 106.1
- C2-C3-C9: 113.8
- S4-C3-C9: 118.4
- C3-S4-C5: 102.6
- S4-C5-C6: 115.3
- C5-C6-C7: 114.9
- C6-C7-C8: 114.6
- C7-C8-C9: 114.5
- C8-C9-O10: 105.6
- C8-C9-C3: 117.8
- O10-C9-C3: 108.0
- C9-O10-C11: 115.1
- O10-C11-F12: 108.7

### O=C[C@@H]1SCO[C@@H]1Oc1ccncn1

bond: length (Å)
- O1=C2: 1.205
- C2-C3: 1.515
- C3-S4: 1.815
- S4-C5: 1.831
- C5-O6: 1.409
- O6-C7: 1.387
- C7-O8: 1.427
- O8-C9: 1.353
- C9:C10: 1.395
- C10:C11: 1.378
- C11:N12: 1.343
- N12:C13: 1.323
- C13:N14: 1.340
- C7-C3: 1.535
- N14:C9: 1.317

angle: value (degrees)
- O1-C2-C3: 122.3
- C2-C3-S4: 111.1
- C2-C3-C7: 113.0
- S4-C3-C7: 105.0
- C3-S4-C5: 91.1
- S4-C5-O6: 106.4
- C5-O6-C7: 109.1
- O6-C7-O8: 110.7
- O6-C7-C3: 108.5
- O8-C7-C3: 106.7
- C7-O8-C9: 117.0
- O8-C9-C10: 117.1
- O8-C9-N14: 120.0
- C10-C9-N14: 123.0

### O=C[C@@H]1SCO[C@H]1Oc1ccncn1

bond: length (Å)
- O1=C2: 1.205
- C2-C3: 1.511
- C3-S4: 1.816
- S4-C5: 1.834
- C5-O6: 1.410
- O6-C7: 1.391
- C7-O8: 1.421
- O8-C9: 1.352
- C9:C10: 1.395
- C10:C11: 1.377
- C11:N12: 1.344
- N12:C13: 1.323
- C13:N14: 1.340
- C7-C3: 1.527
- N14:C9: 1.318

angle: value (degrees)
- O1-C2-C3: 123.3
- C2-C3-S4: 107.9
- C2-C3-C7: 111.1
- S4-C3-C7: 104.8
- C3-S4-C5: 91.1
- S4-C5-O6: 106.9
- C5-O6-C7: 109.4
- O6-C7-O8: 111.4
- O6-C7-C3: 108.3
- O8-C7-C3: 106.2
- C7-O8-C9: 117.2
- O8-C9-C10: 116.9
- O8-C9-N14: 120.1
- C10-C9-N14: 123.0